**Heats of reaction (computed, gas phase, 298.15 K, machine-learned potential, ±0.6 kcal/mol)**

reaction: type, reaction enthalpy (kcal/mol), Gibbs energy of reaction (kcal/mol), log10 K
- CN=C(C)CCBr -> C=CC(C)=NC + Br: reverse of the addition of hydrogen bromide to the C=C bond, 16.0, 5.7, -4.2
- C=CC + CC=NC -> C=CC(C)=NC + C: reverse of the exchange of groups with methane, -5.9, -4.4, 3.2
- Cc1c(CN)cncc1[N+](=O)[O-] + O -> Cc1ccncc1CN + O[N+](=O)[O-]: reverse of the nitration of the aromatic ring with nitric acid, 26.1, 24.5, -18.0
- NCc1cnccc1CCl + Cl -> Cc1ccncc1CN + ClCl: reverse of the chlorination of a saturated carbon, 27.0, 26.3, -19.3
- CC + O=CSCO -> CC(=O)SCO + C: reverse of the exchange of groups with methane, -10.5, -10.3, 7.6
- CC(=O)S(=O)CO + O -> CC(=O)SCO + OO: reverse of the oxidation of the sulfur atom with hydrogen peroxide, 41.1, 40.0, -29.3
- ON=Cc1cnnnc1Cl + Cl -> ON=Cc1cnnnc1 + ClCl: reverse of the chlorination of the aromatic ring, 28.6, 28.2, -20.6
- ONCc1cnnnc1 -> ON=Cc1cnnnc1 + [H][H]: reverse of the hydrogenation of the C=N bond, 13.5, 4.9, -3.6
- NCOC(N)Cl + Cl -> NCOCN + ClCl: reverse of the chlorination of a saturated carbon, 35.5, 35.4, -25.9
- CCOC(=O)NCC(=O)O + O -> CCOC(=O)NCC=O + OO: reverse of the oxidation of the C(=O)-H group with hydrogen peroxide, 87.8, 86.6, -63.5
- CCOC(=O)NCC=NO + O -> CCOC(=O)NCC=O + NO: reverse of the oxime formation, 12.1, 10.7, -7.8